# Geometry and vibrations (computed, isolated molecules, Å, at the energy minimum)

## CS(=O)(=O)C[C@H](C#N)c1ccc(N)cc1, C10H12N2O2S

Vibrational wavenumbers, cm⁻¹: 43, 52, 70, 95, 115, 145, 168, 199, 209, 286, 299, 304, 318, 350, 394, 408, 412, 418, 474, 503, 534, 562, 584, 604, 650, 706, 737, 758, 793, 834, 844, 849, 926, 955, 970, 976, 987, 996, 1034, 1054, 1091, 1147, 1158, 1183, 1204, 1225, 1262, 1310, 1315, 1336, 1354, 1358, 1374, 1379, 1448, 1461, 1461, 1477, 1561, 1633, 1658, 1676, 2290, 3061, 3067, 3084, 3130, 3165, 3167, 3177, 3181, 3185, 3198, 3573, 3677
Zero-point energy: 554 kJ/mol
Entropy at 298.15 K (vibrations below 60 cm^-1 counted as 60): 506.6 J/(mol K)
Rotational constants (GHz): 0.751, 0.405, 0.306

27
CS(=O)(=O)C[C@H](C#N)c1ccc(N)cc1
H -1.5949 0.5353 0.3235
C 0.9819 0.8630 0.8341
H -2.7644 -0.1794 -0.8415
C 1.0677 0.3199 -1.6243
H 0.1924 -2.8005 1.7395
C 0.7618 0.5115 2.1590
H 1.1845 1.8950 0.5817
H 1.4624 1.3356 -1.6633
H -0.0941 0.5837 -3.4497
H 0.8143 1.2667 2.9322
N 0.1889 -1.1557 3.8214
C 2.0149 -0.5592 -2.3227
H -0.7237 -0.6829 -2.3902
H -3.0460 1.4528 -0.1824
C -2.2903 0.7317 -0.4872
C -0.2536 0.2999 -2.4092
O -0.7262 2.6341 -1.3440
S -1.4513 1.4980 -1.8382
H 0.5862 -0.5424 4.5126
N 2.7266 -1.2780 -2.8832
O -2.4019 1.6532 -2.8990
H 0.5980 -2.1755 -0.5997
C 0.6314 -1.4121 0.1681
C 0.4089 -1.7704 1.4884
C 0.9112 -0.0908 -0.1764
H 0.3454 -2.1233 4.0470
C 0.4700 -0.8103 2.5035

## C=CCc1cc(S(C)(=O)=O)no1, C7H9NO3S

Vibrational wavenumbers, cm⁻¹: 14, 48, 59, 94, 122, 186, 193, 237, 290, 320, 328, 394, 422, 432, 514, 548, 601, 635, 692, 770, 786, 814, 920, 943, 952, 962, 973, 980, 1015, 1016, 1020, 1126, 1139, 1191, 1217, 1256, 1325, 1353, 1358, 1385, 1411, 1453, 1458, 1461, 1479, 1496, 1633, 1700, 3045, 3068, 3088, 3148, 3163, 3174, 3192, 3244, 3292
Zero-point energy: 413 kJ/mol
Entropy at 298.15 K (vibrations below 60 cm^-1 counted as 60): 461.7 J/(mol K)
Rotational constants (GHz): 1.895, 0.426, 0.379

21
C=CCc1cc(S(C)(=O)=O)no1
C -2.2628 2.1816 -2.4546
S -1.5575 2.2333 -0.8451
H 3.5511 -1.5662 1.9896
H 0.5843 -1.8453 2.7045
C 0.0461 0.2227 0.3701
C 2.6595 -1.5901 2.6021
H 0.7423 -3.0500 0.4620
C 1.4639 -1.8331 2.0713
H 2.7774 -1.4120 3.6605
O -0.1564 -1.3243 -1.2059
C 1.2389 -2.0894 0.6122
H -2.7606 3.1421 -2.5702
C 0.3931 -1.0323 -0.0088
H 2.1944 -2.1365 0.0869
O -2.6065 2.2613 0.1268
H -1.4712 2.0636 -3.1873
O -0.5270 3.2247 -0.8129
H 0.3210 0.7547 1.2611
N -0.8927 -0.2333 -1.6485
C -0.7611 0.6632 -0.7084
H -2.9760 1.3652 -2.5053

## C=C[C@H]1Nc2nc[nH]c2C[C@H]1OC(F)(F)F, C9H10F3N3O

Vibrational wavenumbers, cm⁻¹: 3, 61, 80, 101, 113, 157, 210, 248, 265, 275, 294, 370, 403, 433, 462, 469, 496, 513, 612, 622, 629, 637, 656, 693, 725, 736, 774, 793, 810, 873, 907, 938, 952, 960, 1025, 1033, 1051, 1090, 1116, 1132, 1157, 1184, 1191, 1212, 1237, 1267, 1290, 1302, 1314, 1325, 1333, 1351, 1390, 1400, 1422, 1450, 1465, 1495, 1500, 1552, 1675, 1693, 3030, 3056, 3083, 3100, 3146, 3166, 3239, 3268, 3578, 3680
Zero-point energy: 516 kJ/mol
Entropy at 298.15 K (vibrations below 60 cm^-1 counted as 60): 484.8 J/(mol K)
Rotational constants (GHz): 1.030, 0.335, 0.293

26
C=C[C@H]1Nc2nc[nH]c2C[C@H]1OC(F)(F)F
C -0.0491 0.5090 2.7266
H -2.3639 0.8992 1.1392
H 0.3241 -1.4919 2.2354
O 0.2712 -2.3879 -0.1759
N -1.7864 0.5478 0.3901
F 0.9453 -4.3484 -0.7612
N -1.2601 2.8607 -0.2027
F 2.0493 -2.6576 -1.4953
H 1.3023 -0.2845 -1.7980
H 0.5753 0.4892 3.6077
C -0.2305 -1.0742 -0.4952
H -1.7868 -1.4635 0.8855
C 0.8264 -3.0955 -1.1647
C -0.2334 3.4059 -0.8227
F 0.1017 -3.0802 -2.2879
H -0.5405 1.4427 2.4869
H -0.1244 4.4524 -1.0455
H -0.9112 -1.1524 -1.3419
C -0.1937 -0.5773 1.9707
N 0.7055 2.4880 -1.1671
H 1.5648 2.6726 -1.6497
H 1.6911 -0.1986 -0.0776
C -0.9560 1.5294 -0.1519
C 0.2489 1.2588 -0.7314
C 0.8883 -0.0797 -0.8103
C -1.0583 -0.6640 0.7367